Conformers (computed, gas phase, atoms numbered as in the SMILES, hydrogens last, ±0.004 eV):

FC/C=C\C=N/c1ccc(F)cc1:

conformer: shape | energy above the lowest (eV)
- 1: F1-C2-C3-C4 -135°; C3-C4-C5-N6 -178°; C5-N6-C7-C8 -88° | 0.000
- 2: F1-C2-C3-C4 143°; C3-C4-C5-N6 51°; C5-N6-C7-C8 51° | 0.057
- 3: F1-C2-C3-C4 124°; C3-C4-C5-N6 -59°; C5-N6-C7-C8 131° | 0.129

FC/N=C/C=C/C1CC1:

- 1: F1-C2-N3-C4 0°; N3-C4-C5-C6 -179°; C5-C6-C7-C8 147° | 0.000
- 2: F1-C2-N3-C4 1°; N3-C4-C5-C6 -180°; C5-C6-C7-C8 81° | 0.064
- 3: F1-C2-N3-C4 0°; N3-C4-C5-C6 -180°; C5-C6-C7-C8 -23° | 0.068
- 4: F1-C2-N3-C4 0°; N3-C4-C5-C6 9°; C5-C6-C7-C8 83° | 0.185
- 5: F1-C2-N3-C4 132°; N3-C4-C5-C6 -179°; C5-C6-C7-C8 -76° | 0.194